Bond dissociation enthalpies (calculated, gas phase, 298.15 K, machine-learned potential, ±0.5 kcal/mol)

**Cc1csnc1C=NC1OC1[Si](C)(C)C**

| bond | radicals formed | bond dissociation enthalpy (kcal/mol) |
| --- | --- | --- |
| C-N | Cc1csnc1C=[N] + C[Si](C)(C)C1[CH]O1 | 86.0 |
| C-H | Cc1csnc1C=N[C]1OC1[Si](C)(C)C + hydrogen atom ([H]) | 86.2 |
| C-H | [CH2]c1csnc1C=NC1OC1[Si](C)(C)C + hydrogen atom ([H]) | 91.4 |
| C-Si | Cc1csnc1C=NC1OC1[Si](C)C + methyl radical ([CH3]) | 93.0 |
| C-Si | Cc1csnc1C=NC1[CH]O1 + C[Si](C)C | 94.0 |
| C-H | Cc1csnc1C=NC1O[C]1[Si](C)(C)C + hydrogen atom ([H]) | 95.4 |
| C-H | Cc1csnc1[C]=NC1OC1[Si](C)(C)C + hydrogen atom ([H]) | 101.1 |
| C-H | [CH2][Si](C)(C)C1OC1N=Cc1nscc1C + hydrogen atom ([H]) | 101.4 |
| C-C | Cc1[c]nsc1 + [CH]=NC1OC1[Si](C)(C)C | 107.0 |
| C-C | methyl radical ([CH3]) + C[Si](C)(C)C1OC1N=Cc1[c]csn1 | 108.1 |
| C-H | Cc1[c]snc1C=NC1OC1[Si](C)(C)C + hydrogen atom ([H]) | 116.7 |

**C#Cc1ccnc(Cl)n1**

| bond | radicals formed | bond dissociation enthalpy (kcal/mol) |
| --- | --- | --- |
| C-Cl | C#Cc1ccn[c]n1 + chlorine atom ([Cl]) | 93.2 |
| C-H | C#Cc1c[c]nc(Cl)n1 + hydrogen atom ([H]) | 108.0 |
| C-H | C#Cc1[c]cnc(Cl)n1 + hydrogen atom ([H]) | 116.2 |
| C-C | [C]#C + Clc1n[c]ccn1 | 132.5 |
| C-H | [C]#Cc1ccnc(Cl)n1 + hydrogen atom ([H]) | 134.1 |